Deprotonation enthalpies (computed, isolated molecules, 298.15 K, ±0.6 kcal/mol):

CC(C)c1cccc(S(=O)(=O)NCCO)c1:

ion formed: atom | deprotonation enthalpy (kcal/mol)
CC(C)c1cccc(S(=O)(=O)[N-]CCO)c1: N | 337.3

COC(CF)(CS(C)(=O)=O)OC:

COC([CH-]S(C)(=O)=O)(CF)OC: C | 357.1
[CH2-]S(=O)(=O)CC(CF)(OC)OC: C | 362.4

FC(F)(F)c1nc(-c2ccccc2)c[nH]1:

FC(F)(F)c1nc(-c2ccccc2)c[n-]1: N | 328.9

C#CC1CCN(C(N)=O)C(=O)C1:

C#CC1[CH-]C(=O)N(C(N)=O)CC1: C | 353.9
C#CC1CCN(C([NH-])=O)C(=O)C1: N | 358.9
[C-]#CC1CCN(C(N)=O)C(=O)C1: C | 369.6